Bond dissociation enthalpy by substituent, computed (isolated molecules, 298.15 K, ±0.5 kcal/mol):

substituent,molecule,product,bond dissociation enthalpy (kcal/mol)
carbamoyl,NC(=O)CNC[N+](=O)[O-],[NH]CC(N)=O + [CH2][N+](=O)[O-],85.4
mercapto,O=[N+]([O-])CNCS,[CH2][N+](=O)[O-] + [NH]CS,86.7
bromo,O=[N+]([O-])CNCBr,[CH2][N+](=O)[O-] + [NH]CBr,87.1
formyl,O=CCNC[N+](=O)[O-],[NH]CC=O + [CH2][N+](=O)[O-],87.3
methylsulfonyl,CS(=O)(=O)CNC[N+](=O)[O-],CS(=O)(=O)C[NH] + [CH2][N+](=O)[O-],87.3
aminomethyl,NCCNC[N+](=O)[O-],[NH]CCN + [CH2][N+](=O)[O-],87.3
acetyl,CC(=O)CNC[N+](=O)[O-],CC(=O)C[NH] + [CH2][N+](=O)[O-],87.4
methylthio,CSCNC[N+](=O)[O-],CSC[NH] + [CH2][N+](=O)[O-],87.6
fluoro,O=[N+]([O-])CNCF,[CH2][N+](=O)[O-] + [NH]CF,87.6
benzyl,O=[N+]([O-])CNCCc1ccccc1,[CH2][N+](=O)[O-] + [NH]CCc1ccccc1,88.6
phenyl,O=[N+]([O-])CNCc1ccccc1,[CH2][N+](=O)[O-] + [NH]Cc1ccccc1,88.6
acetoxy,CC(=O)OCNC[N+](=O)[O-],CC(=O)OC[NH] + [CH2][N+](=O)[O-],88.6